Calculated conformers (isolated molecules, atoms numbered as in the SMILES, hydrogens last, machine-learned potential, ±0.4 kJ/mol):

FC(F)(F)c1cccc(CC2CC2)c1:

conformer	shape	relative energy (kJ/mol)
1	F1-C2-C5-C6 11°; C8-C9-C10-C11 84°; C9-C10-C11-C12 152°	0.0
2	F1-C2-C5-C6 -158°; C8-C9-C10-C11 84°; C9-C10-C11-C12 153°	0.0
3	F1-C2-C5-C6 -120°; C8-C9-C10-C11 -93°; C9-C10-C11-C12 154°	0.1
4	F1-C2-C5-C6 -29°; C8-C9-C10-C11 -88°; C9-C10-C11-C12 157°	0.2
5	F1-C2-C5-C6 -160°; C8-C9-C10-C11 -99°; C9-C10-C11-C12 153°	0.3

FC(F)(F)c1cccc(CC2CCC2)c1:

conformer	shape	relative energy (kJ/mol)
1	F1-C2-C5-C6 -151°; C8-C9-C10-C11 -83°; C9-C10-C11-C12 -69°	0.0
2	F1-C2-C5-C6 -91°; C8-C9-C10-C11 -95°; C9-C10-C11-C12 70°	0.1
3	F1-C2-C5-C6 -151°; C8-C9-C10-C11 -95°; C9-C10-C11-C12 69°	0.1
4	F1-C2-C5-C6 27°; C8-C9-C10-C11 -90°; C9-C10-C11-C12 54°	1.9
5	F1-C2-C5-C6 -30°; C8-C9-C10-C11 -78°; C9-C10-C11-C12 -73°	3.1

FC(F)(F)c1cccc(Cc2ccc(Cl)cc2)c1:

conformer	shape	relative energy (kJ/mol)
1	F1-C2-C5-C6 -138°; C8-C9-C10-C11 66°; C9-C10-C11-C12 65°	0.0
2	F1-C2-C5-C6 -64°; C8-C9-C10-C11 122°; C9-C10-C11-C12 -66°	0.4
3	F1-C2-C5-C6 -149°; C8-C9-C10-C11 -115°; C9-C10-C11-C12 43°	0.5

FC(F)Cc1cccc(-c2cccs2)c1:

conformer	shape	relative energy (kJ/mol)
1	F1-C2-C4-C5 -175°; C2-C4-C5-C6 100°; C8-C9-C10-C11 -152°	0.0
2	F1-C2-C4-C5 -176°; C2-C4-C5-C6 -84°; C8-C9-C10-C11 -27°	0.3
3	F1-C2-C4-C5 58°; C2-C4-C5-C6 -96°; C8-C9-C10-C11 150°	3.2
4	F1-C2-C4-C5 -57°; C2-C4-C5-C6 174°; C8-C9-C10-C11 -153°	11.4
5	F1-C2-C4-C5 -58°; C2-C4-C5-C6 -3°; C8-C9-C10-C11 -28°	11.9